Heats of reaction (calculated, gas phase, 298.15 K, ±0.7 kcal/mol)

| reaction | type | reaction enthalpy (kcal/mol) | Gibbs energy of reaction (kcal/mol) | log10 K |
| --- | --- | --- | --- | --- |
| COC(=O)C1CC(c2ccccc2)C(=O)O1 + ClCl (chlorine) = COC(=O)C1CC(Cl)(c2ccccc2)C(=O)O1 + Cl (hydrogen chloride) | chlorination of a saturated carbon | -25.5 | -24.6 | 18.0 |
| COC(=O)C1CC(c2ccccc2)C(=O)O1 + C (methane) = CC1CC(c2ccccc2)C(=O)O1 + COC=O (methyl formate) | exchange of groups with methane | 4.2 | 2.0 | -1.5 |
| COC(=O)C1CC(c2ccccc2)C(=O)O1 + ClCl (chlorine) = COC(=O)C1CC(c2cccc(Cl)c2)C(=O)O1 + Cl (hydrogen chloride) | chlorination of the aromatic ring | -29.3 | -28.5 | 20.9 |
| COC(=O)C1CC(c2ccccc2)C(=O)O1 + O[N+](=O)[O-] (nitric acid) = COC(=O)C1CC(c2ccccc2[N+](=O)[O-])C(=O)O1 + O (water) | nitration of the aromatic ring with nitric acid | -27.9 | -25.5 | 18.7 |
| COC(=O)C1CC(c2ccccc2)C(=O)O1 + ClCl (chlorine) = COC(=O)C1(Cl)CC(c2ccccc2)C(=O)O1 + Cl (hydrogen chloride) | chlorination of a saturated carbon | -27.9 | -27.0 | 19.8 |
| COC(=O)C1CC(c2ccccc2)C(=O)O1 + ClCl (chlorine) = COC(=O)C1CC(c2ccc(Cl)cc2)C(=O)O1 + Cl (hydrogen chloride) | chlorination of the aromatic ring | -29.2 | -28.5 | 20.9 |
| COC(=O)C1CC(c2ccccc2)C(=O)O1 + O (water) = CO (methanol) + O=C(O)C1CC(c2ccccc2)C(=O)O1 | hydrolysis of the C(=O)-O bond | 5.5 | 4.1 | -3.0 |
| COC(=O)C1CC(c2ccccc2)C(=O)O1 + O[N+](=O)[O-] (nitric acid) = COC(=O)C1CC(c2ccc([N+](=O)[O-])cc2)C(=O)O1 + O (water) | nitration of the aromatic ring with nitric acid | -30.2 | -28.6 | 20.9 |
| COC(=O)C1CC(c2ccccc2)OC1=O + ClCl (chlorine) = COC(=O)C1C(=O)OC(c2ccccc2)C1Cl + Cl (hydrogen chloride) | chlorination of a saturated carbon | -28.3 | -27.6 | 20.2 |
| COC(=O)C1CC(c2ccccc2)OC1=O + ClCl (chlorine) = COC(=O)C1CC(c2ccccc2Cl)OC1=O + Cl (hydrogen chloride) | chlorination of the aromatic ring | -29.7 | -28.8 | 21.1 |
| COC(=O)C1CC(c2ccccc2)OC1=O + O (water) = CO (methanol) + O=C(O)C1CC(c2ccccc2)OC1=O | hydrolysis of the C(=O)-O bond | 4.5 | 3.7 | -2.7 |
| COC(=O)C1CC(c2ccccc2)OC1=O + ClCl (chlorine) = COC(=O)C1(Cl)CC(c2ccccc2)OC1=O + Cl (hydrogen chloride) | chlorination of a saturated carbon | -24.1 | -23.2 | 17.0 |
| COC(=O)C1CC(c2ccccc2)OC1=O + O[N+](=O)[O-] (nitric acid) = COC(=O)C1CC(c2ccc([N+](=O)[O-])cc2)OC1=O + O (water) | nitration of the aromatic ring with nitric acid | -30.1 | -28.5 | 20.9 |
| COC(=O)C1CC(c2ccccc2)OC1=O + C (methane) = CC1CC(c2ccccc2)OC1=O + COC=O (methyl formate) | exchange of groups with methane | 6.3 | 4.0 | -2.9 |
| COC(=O)C1CC(c2ccccc2)OC1=O + O[N+](=O)[O-] (nitric acid) = COC(=O)C1CC(c2ccccc2[N+](=O)[O-])OC1=O + O (water) | nitration of the aromatic ring with nitric acid | -28.3 | -26.2 | 19.2 |
| COC(=O)C1CC(c2ccccc2)OC1=O + ClCl (chlorine) = COC(=O)C1CC(c2cccc(Cl)c2)OC1=O + Cl (hydrogen chloride) | chlorination of the aromatic ring | -29.1 | -28.2 | 20.7 |
| COC1CC(C#N)C(=O)O1 + ClCl (chlorine) = COC1OC(=O)C(C#N)C1Cl + Cl (hydrogen chloride) | chlorination of a saturated carbon | -25.3 | -24.6 | 18.1 |
| COC1CC(C#N)C(=O)O1 + O (water) = COC1CC(C(N)=O)C(=O)O1 | addition of water to the C≡N bond | -24.4 | -12.8 | 9.3 |
| COC1CC(C#N)C(=O)O1 + C (methane) = C#N (hydrogen cyanide) + COC1CC(C)C(=O)O1 | exchange of groups with methane | 3.4 | 3.1 | -2.2 |
| COC1CC(C#N)C(=O)O1 + ClCl (chlorine) = N#CC1CC(OCCl)OC1=O + Cl (hydrogen chloride) | chlorination of a saturated carbon | -30.2 | -29.4 | 21.6 |
| COC1CC(C#N)OC1=O + C (methane) = C#N (hydrogen cyanide) + COC1CC(C)OC1=O | exchange of groups with methane | 0.6 | 0.3 | -0.3 |
| COC1CC(C#N)OC1=O + O (water) = COC1CC(C(N)=O)OC1=O | addition of water to the C≡N bond | -24.4 | -13.1 | 9.6 |
| COC1CC(C#N)OC1=O + ClCl (chlorine) = N#CC1CC(OCCl)C(=O)O1 + Cl (hydrogen chloride) | chlorination of a saturated carbon | -31.2 | -30.4 | 22.3 |
| COC1CC(C#N)OC1=O + ClCl (chlorine) = COC1C(=O)OC(C#N)C1Cl + Cl (hydrogen chloride) | chlorination of a saturated carbon | -25.1 | -24.6 | 18.0 |
| COC1CC(C(=O)O)C(=O)O1 + CN (methylamine) = CNC(=O)C1CC(OC)OC1=O + O (water) | condensation of the acid with methylamine | -10.3 | -9.8 | 7.2 |
| COC1CC(C(=O)O)C(=O)O1 = COC1CCC(=O)O1 + O=C=O (carbon dioxide) | loss of carbon dioxide | -7.6 | -18.7 | 13.7 |
| COC1CC(C(=O)O)C(=O)O1 + ClCl (chlorine) = COC1(Cl)CC(C(=O)O)C(=O)O1 + Cl (hydrogen chloride) | chlorination of a saturated carbon | -30.1 | -29.3 | 21.5 |
| COC1CC(C(=O)O)C(=O)O1 + CO (methanol) = COC(=O)C1CC(OC)OC1=O + O (water) | esterification with methanol | -4.6 | -3.9 | 2.8 |
| COC1CC(C(=O)O)C(=O)O1 + C (methane) = COC1CC(C)C(=O)O1 + O=CO (formic acid) | exchange of groups with methane | 6.9 | 4.5 | -3.3 |
| COC1CC(C(=O)O)C(=O)O1 + ClCl (chlorine) = COC1CC(Cl)(C(=O)O)C(=O)O1 + Cl (hydrogen chloride) | chlorination of a saturated carbon | -20.5 | -20.3 | 14.8 |
| COC1CC(C(=O)O)OC1=O + CO (methanol) = COC(=O)C1CC(OC)C(=O)O1 + O (water) | esterification with methanol | -5.6 | -4.3 | 3.2 |
| COC1CC(C(=O)O)OC1=O + ClCl (chlorine) = COC1(Cl)CC(C(=O)O)OC1=O + Cl (hydrogen chloride) | chlorination of a saturated carbon | -30.3 | -29.4 | 21.5 |
| COC1CC(C(=O)O)OC1=O + CN (methylamine) = CNC(=O)C1CC(OC)C(=O)O1 + O (water) | condensation of the acid with methylamine | -11.1 | -10.4 | 7.6 |
| COC1CC(C(=O)O)OC1=O + C (methane) = COC1CC(C)OC1=O + O=CO (formic acid) | exchange of groups with methane | 3.3 | 1.3 | -1.0 |
| COC1CC(C(=O)O)OC1=O + ClCl (chlorine) = COC1CC(Cl)(C(=O)O)OC1=O + Cl (hydrogen chloride) | chlorination of a saturated carbon | -26.7 | -26.1 | 19.1 |
| COC1CC(C(=O)O)OC1=O = COC1CCOC1=O + O=C=O (carbon dioxide) | loss of carbon dioxide | -8.2 | -18.9 | 13.9 |